## Electron affinities of radicals, computed (gas phase, 298.15 K, machine-learned potential, ±0.4 kcal/mol)

radical	anion	electron affinity (kcal/mol)
CCC([O])COC	CCC([O-])COC	47.9